Deprotonation enthalpies (computed, isolated molecules, 298.15 K, ±0.02 eV):

COC(O)(CCC(C)=O)P(C)C

{"ion_formed": "COC(O)(C[CH-]C(C)=O)P(C)C", "atom": "C", "deprotonation_enthalpy_ev": 15.057}
{"ion_formed": "COC([O-])(CCC(C)=O)P(C)C", "atom": "O", "deprotonation_enthalpy_ev": 15.168}

COC(O)(CCC(C)=O)c1ccncc1

{"ion_formed": "COC(O)(C[CH-]C(C)=O)c1ccncc1", "atom": "C", "deprotonation_enthalpy_ev": 14.959}
{"ion_formed": "[CH2-]C(=O)CCC(O)(OC)c1ccncc1", "atom": "C", "deprotonation_enthalpy_ev": 15.046}
{"ion_formed": "COC([O-])(CCC(C)=O)c1ccncc1", "atom": "O", "deprotonation_enthalpy_ev": 15.092}

COC(O)(CCCO)N(C)C

{"ion_formed": "COC([O-])(CCCO)N(C)C", "atom": "O", "deprotonation_enthalpy_ev": 15.019}

COC(O)(CCF)SC

{"ion_formed": "COC([O-])(CCF)SC", "atom": "O", "deprotonation_enthalpy_ev": 14.838}

COC(O)(CCF)c1ccc(C(F)(F)F)cc1

{"ion_formed": "COC([O-])(CCF)c1ccc(C(F)(F)F)cc1", "atom": "O", "deprotonation_enthalpy_ev": 15.030}

COC(O)(CCO)CCC(C)=O

{"ion_formed": "COC(O)(C[CH-]C(C)=O)CCO", "atom": "C", "deprotonation_enthalpy_ev": 14.920}
{"ion_formed": "COC([O-])(CCO)CCC(C)=O", "atom": "O", "deprotonation_enthalpy_ev": 15.019}
{"ion_formed": "[CH2-]C(=O)CCC(O)(CCO)OC", "atom": "C", "deprotonation_enthalpy_ev": 15.169}

COC(O)(CCO)C[Si](C)(C)C

{"ion_formed": "COC([O-])(CCO)C[Si](C)(C)C", "atom": "O", "deprotonation_enthalpy_ev": 15.108}

COC(O)(CCO)c1ccc(C(F)(F)F)cc1

{"ion_formed": "COC([O-])(CCO)c1ccc(C(F)(F)F)cc1", "atom": "O", "deprotonation_enthalpy_ev": 14.790}

COC(O)(CCO)c1ccc(C)cc1

{"ion_formed": "COC([O-])(CCO)c1ccc(C)cc1", "atom": "O", "deprotonation_enthalpy_ev": 15.064}

COC(O)(CF)S(C)(=O)=O

{"ion_formed": "[CH2-]S(=O)(=O)C(O)(CF)OC", "atom": "C", "deprotonation_enthalpy_ev": 15.521}

COC(O)(CN(C)C)C(=O)O

{"ion_formed": "COC(O)(CN(C)C)C(=O)[O-]", "atom": "O", "deprotonation_enthalpy_ev": 14.578}

COC(O)(CN(C)C)C(C)=O

{"ion_formed": "COC([O-])(CN(C)C)C(C)=O", "atom": "O", "deprotonation_enthalpy_ev": 15.380}
{"ion_formed": "[CH2-]C(=O)C(O)(CN(C)C)OC", "atom": "C", "deprotonation_enthalpy_ev": 15.400}